# Bond dissociation enthalpies (calculated, gas phase, 298.15 K, ±0.02 eV)

## CC#CCC(N)(O)F

bond,radicals formed,bond dissociation enthalpy (eV)
C-C,methyl radical ([CH3]) + [C]#CCC(N)(O)F,5.466
C-C,[C]#CC + [CH2]C(N)(O)F,5.506
C-C,[CH2]C#CC + N[C](O)F,3.528
C-N,CC#CC[C](O)F + amino radical ([NH2]),4.215
C-O,CC#CC[C](N)F + hydroxyl radical ([OH]),4.536
C-F,CC#CC[C](N)O + fluorine atom ([F]),5.227
C-H,[CH2]C#CCC(N)(O)F + hydrogen atom ([H]),3.962
C-H,CC#C[CH]C(N)(O)F + hydrogen atom ([H]),3.974
N-H,CC#CCC([NH])(O)F + hydrogen atom ([H]),4.627
O-H,CC#CCC(N)([O])F + hydrogen atom ([H]),4.647

## CC#CCC(N)O

bond,radicals formed,bond dissociation enthalpy (eV)
C-C,methyl radical ([CH3]) + [C]#CCC(N)O,5.436
C-C,[C]#CC + [CH2]C(N)O,5.498
C-C,[CH2]C#CC + N[CH]O,3.345
C-N,CC#CC[CH]O + amino radical ([NH2]),3.896
C-O,CC#CC[CH]N + hydroxyl radical ([OH]),4.154
C-H,[CH2]C#CCC(N)O + hydrogen atom ([H]),3.956
C-H,CC#C[CH]C(N)O + hydrogen atom ([H]),3.949
C-H,CC#CC[C](N)O + hydrogen atom ([H]),4.106
N-H,CC#CCC([NH])O + hydrogen atom ([H]),4.434
O-H,CC#CCC(N)[O] + hydrogen atom ([H]),4.666